Computed positions (Å) and forces (eV/Å, ±0.009), distorted molecules. Atoms in the order of the SMILES, hydrogens last

C[C@@H](C[C@H]1CO1)OC(=O)CC(F)(F)F

Energy above the relaxed shape: 0.999 eV

Positions:
C1 0.587 -1.762 -1.971
C2 -0.193 -0.704 -1.226
C3 -1.418 -1.270 -0.525
C4 -2.170 -0.256 0.288
C5 -2.879 -0.642 1.505
O6 -1.624 0.040 1.580
O7 0.698 -0.164 -0.223
C8 0.577 1.139 0.050
O9 -0.152 1.906 -0.522
C10 1.490 1.534 1.187
C11 2.876 1.887 0.708
F12 3.641 2.269 1.738
F13 2.861 2.890 -0.172
F14 3.487 0.853 0.122
H15 -0.035 -2.201 -2.750
H16 0.995 -2.789 -1.086
H17 1.471 -1.329 -2.434
H18 -0.480 0.111 -1.889
H19 -1.109 -2.088 0.129
H20 -2.085 -1.681 -1.287
H21 -2.511 0.627 -0.242
H22 -2.852 -1.677 1.823
H23 -3.732 -0.063 1.835
H24 1.578 0.720 1.899
H25 1.073 2.413 1.669

Forces:
C1 0.972 -2.559 2.294
C2 0.151 -0.328 0.293
C3 -0.026 0.018 0.045
C4 -0.005 0.000 -0.009
C5 0.013 -0.005 -0.007
O6 -0.016 -0.006 -0.008
O7 -0.018 0.020 -0.024
C8 0.012 0.017 0.015
O9 -0.008 -0.006 -0.015
C10 -0.004 0.020 -0.013
C11 0.008 0.004 -0.009
F12 0.000 0.000 0.011
F13 -0.005 -0.007 0.000
F14 -0.001 -0.002 -0.001
H15 0.063 -0.222 0.168
H16 -1.296 3.274 -2.834
H17 0.122 -0.205 0.193
H18 0.029 -0.023 -0.078
H19 0.019 0.023 -0.031
H20 -0.007 -0.011 -0.011
H21 -0.002 0.000 0.009
H22 -0.003 0.014 -0.002
H23 0.004 0.001 0.002
H24 -0.002 -0.016 0.010
H25 0.001 -0.003 0.001

C[S@@](=O)CC(=O)OC(=O)Cc1ccc(N)cc1

Energy above the relaxed shape: 0.532 eV

Positions:
C1 1.571 -0.893 1.965
S2 0.470 0.004 3.067
O3 -0.043 1.166 2.302
C4 -0.869 -1.236 3.149
C5 -1.183 -1.865 1.823
O6 -1.067 -3.033 1.599
O7 -1.450 -1.010 0.781
C8 -2.205 0.132 0.962
O9 -2.982 0.249 1.862
C10 -2.009 1.123 -0.159
C11 -0.807 0.912 -1.035
C12 -0.847 0.022 -2.106
C13 0.268 -0.197 -2.901
C14 1.462 0.481 -2.646
N15 2.605 0.220 -3.408
C16 1.505 1.380 -1.580
C17 0.384 1.588 -0.787
H18 1.018 -0.986 0.785
H19 1.784 -1.875 2.386
H20 2.481 -0.304 1.901
H21 -1.719 -0.693 3.551
H22 -0.550 -2.017 3.835
H23 -2.928 1.086 -0.747
H24 -1.985 2.098 0.326
H25 -1.760 -0.518 -2.320
H26 0.218 -0.900 -3.723
H27 2.413 -0.117 -4.335
H28 3.267 0.978 -3.428
H29 2.423 1.914 -1.369
H30 0.443 2.272 0.050

Forces:
C1 -1.608 -0.211 -3.135
S2 -0.008 -0.058 -0.279
O3 0.007 0.005 0.076
C4 0.012 0.004 0.029
C5 0.017 -0.061 0.004
O6 -0.010 0.050 0.010
O7 -0.043 0.019 -0.020
C8 0.025 -0.008 -0.018
O9 -0.033 0.009 0.021
C10 0.018 -0.015 0.008
C11 -0.009 0.012 0.005
C12 0.015 0.005 -0.003
C13 0.028 0.011 0.020
C14 -0.012 -0.018 -0.031
N15 -0.011 0.020 0.046
C16 0.011 -0.010 -0.009
C17 0.001 0.026 0.022
H18 1.737 0.306 3.592
H19 -0.053 -0.067 -0.113
H20 -0.032 0.017 -0.168
H21 -0.018 0.009 0.009
H22 0.002 -0.002 -0.006
H23 -0.013 0.002 -0.008
H24 0.003 -0.010 -0.004
H25 -0.011 -0.006 0.001
H26 -0.004 -0.005 -0.008
H27 -0.005 -0.009 -0.023
H28 -0.001 0.000 -0.002
H29 0.004 0.004 0.003
H30 -0.009 -0.020 -0.017